Bond lengths and angles, calculated (isolated molecules, atoms numbered as in the SMILES, hydrogens last)

C=CCC(=O)O[C@H](C=C)SC

bond	length (Å)
C1=C2	1.331
C2-C3	1.502
C3-C4	1.508
C4=O5	1.202
C4-O6	1.352
O6-C7	1.432
C7-C8	1.494
C8=C9	1.330
C7-S10	1.805
S10-C11	1.803

angle	value (degrees)
C1-C2-C3	123.3
C2-C3-C4	110.5
C3-C4-O5	125.3
C3-C4-O6	110.0
O5-C4-O6	124.7
C4-O6-C7	117.0
O6-C7-C8	110.1
O6-C7-S10	110.4
C8-C7-S10	108.6
C7-C8-C9	124.7
C7-S10-C11	99.3

C=CCC(=O)O[C@H](C=C)c1ccc([N+](=O)[O-])cc1

bond	length (Å)
C1=C2	1.331
C2-C3	1.495
C3-C4	1.507
C4=O5	1.202
C4-O6	1.350
O6-C7	1.437
C7-C8	1.497
C8=C9	1.330
C7-C10	1.512
C10:C11	1.391
C11:C12	1.389
C12:C13	1.385
C13-N14	1.469
N14=O15	1.222
N14-O16	1.222
C13:C17	1.388
C17:C18	1.386
C18:C10	1.395

angle	value (degrees)
C1-C2-C3	123.4
C2-C3-C4	112.5
C3-C4-O5	125.7
C3-C4-O6	110.6
O5-C4-O6	123.7
C4-O6-C7	115.2
O6-C7-C8	108.4
O6-C7-C10	109.9
C8-C7-C10	111.8
C7-C8-C9	125.6
C7-C10-C11	120.4
C7-C10-C18	119.8
C11-C10-C18	119.8
C10-C11-C12	120.5